Electron affinities of radicals (computed, gas phase, 298.15 K, from a machine-learned potential, ±1.9 kJ/mol)

| radical | anion | electron affinity (kJ/mol) |
| --- | --- | --- |
| CSC1CCCC1[O] | CSC1CCCC1[O-] | 214.7 |
| CC(C)N([O])C(=O)O | CC(C)N([O-])C(=O)O | 192.7 |
| CC(C)N(O)C([O])=O | CC(C)N(O)C(=O)[O-] | 286.2 |